# Geometry (calculated, isolated molecules, Å, at the energy minimum)

34
C7H16N4O6S
H -0.34 3.65 -0.27
H -2.09 -0.59 2.26
H 1.91 0.53 -3.03
S -0.42 -1.98 2.77
C -0.02 0.85 0.35
H -2.63 -2.06 2.94
O -1.68 1.75 -1.06
N -0.40 -0.61 -2.44
H 2.68 0.38 -1.46
O 0.50 -0.89 2.92
C 1.72 0.54 -1.95
H 1.89 1.68 0.37
C 0.41 -0.55 -0.12
H -0.05 0.83 1.44
H 0.76 -2.88 0.94
H -0.11 -0.36 -3.38
O -2.31 0.77 0.76
C -0.27 -2.52 1.06
H -0.97 -3.34 0.92
H -1.65 -1.97 -2.05
C 0.55 3.33 0.27
H 0.35 3.37 1.34
N 1.23 1.85 -1.57
H 1.36 4.02 0.03
N -1.45 1.14 -0.03
H 1.30 -0.77 0.48
C 0.96 1.92 -0.14
O -0.61 -1.50 0.18
C 0.79 -0.63 -1.59
N -1.91 -1.36 2.90
O -0.87 -1.95 -2.61
H 1.33 -1.57 -1.75
H 0.38 2.07 -2.07
O -0.35 -3.14 3.59
SMILES: C[C@@H]1NC[C@H](NO)[C@H](OCS(N)(=O)=O)[C@@H]1[N+](=O)[O-]

17
C4H8N2O3
O 2.16 0.90 1.19
O -0.47 0.54 0.92
H -0.38 -1.83 -0.47
H 1.39 -1.76 -0.42
C -0.48 0.90 -0.50
H -1.96 1.14 -2.02
H 1.35 0.40 -1.18
N 1.71 -0.16 1.58
H -0.10 1.91 -0.59
H -2.56 1.38 -0.36
C 0.32 -0.56 1.10
H -2.23 -0.25 -0.97
C 0.47 -1.18 -0.29
H -0.06 -1.21 1.88
O 2.30 -0.98 2.27
C -1.90 0.78 -0.99
N 0.43 -0.02 -1.16
SMILES: C[C@@H]1NC[C@@H]([N+](=O)[O-])O1

17
C4H8N2O3
C -0.10 -1.16 0.17
N 0.03 2.09 0.36
N 0.30 -0.59 -1.09
H 0.68 -2.08 1.93
H 1.52 -2.53 0.43
C 1.04 -1.71 0.97
H -0.87 -1.91 -0.01
O -0.76 -0.09 0.92
O -0.37 3.22 0.16
H 1.20 -0.15 -0.97
C -0.98 0.97 0.09
H -1.95 1.44 0.24
H 1.77 -0.92 1.16
O 1.15 1.77 0.70
H -0.35 1.21 -2.01
C -0.70 0.45 -1.33
H -1.61 0.00 -1.72
SMILES: C[C@@H]1NC[C@H]([N+](=O)[O-])O1

37
C11H21BrN2S2
N 0.04 2.58 0.85
C -1.18 -2.65 -0.01
H 1.27 -2.06 -1.01
Br -0.08 -0.89 -3.13
H 0.64 -0.27 1.36
H -1.91 -2.28 2.41
C 0.30 -0.72 0.42
C -0.87 1.49 0.45
H -0.21 3.41 0.32
C 1.45 -1.62 -0.03
H -1.76 -0.46 -1.36
C 2.76 -0.85 -0.04
C -0.04 0.50 -0.49
H -1.26 1.03 -2.19
H -2.58 2.74 0.67
C -2.16 2.08 -0.09
S 2.75 0.47 -1.27
H -2.90 1.32 -0.31
H -0.16 -2.48 2.48
C 1.23 1.34 -0.81
S 0.98 2.57 -2.14
H 2.04 3.04 0.32
H 1.83 1.56 1.25
N -0.93 -1.45 0.77
H 2.99 -0.46 0.95
H -2.20 -2.99 0.19
C -0.91 0.14 -1.68
H -1.13 0.91 1.33
C 1.39 2.18 0.47
H -0.89 -0.89 2.79
H 0.90 1.69 -3.15
C -0.97 -1.79 2.18
H -0.50 -3.48 0.24
H -1.98 2.68 -0.99
H 1.54 -2.44 0.69
H 3.59 -1.50 -0.34
H -1.09 -2.46 -1.08
SMILES: C[C@@H]1NC[C@@]2(S)SCC[C@H](N(C)C)[C@@]12CBr

37
C11H21BrN2S2
H 0.48 2.42 2.94
H -3.28 -0.70 1.64
H 0.83 -2.62 -1.37
H -1.62 2.93 -1.10
C 0.42 0.42 2.15
N 0.59 0.53 -2.68
S -1.67 1.66 -0.67
H -0.99 2.08 2.03
H 1.78 2.11 -1.93
H 2.02 -1.67 -2.26
C 0.66 0.09 -0.34
H 0.53 -2.17 -3.05
C 0.73 1.82 -1.99
H 0.55 -1.44 1.16
C -1.61 -2.15 0.41
Br 3.06 -1.45 0.50
H -0.15 0.59 -3.36
H -2.21 0.57 2.19
S 0.80 2.74 0.63
C 0.18 1.57 -0.59
H -0.04 0.01 3.05
C 0.08 1.90 2.07
H -2.01 -1.08 2.81
C 0.26 -0.53 -1.70
H -1.01 -2.42 -0.45
C -2.25 -0.48 1.92
H -0.82 -0.69 -1.67
H 2.56 0.95 0.36
C 0.95 -1.83 -2.10
H 2.64 0.21 -1.25
H 0.20 2.61 -2.51
H -2.66 -2.30 0.15
N -1.39 -0.77 0.79
C 0.05 -0.49 0.96
H -1.36 -2.85 1.23
H 1.49 0.31 2.29
C 2.21 0.13 -0.26
SMILES: C[C@@H]1NC[C@]2(S)SCC[C@@H](N(C)C)[C@@]12CBr

37
C11H21BrN2S2
H -2.10 -2.88 0.41
H 3.11 1.42 -0.65
C 1.44 0.47 1.30
H 1.43 3.13 -0.22
H -3.06 0.86 -1.79
C 2.42 0.89 -1.33
C 0.76 0.46 2.67
H -3.02 -0.14 0.75
C 0.54 -1.57 -1.03
C -2.09 0.90 -1.31
H -0.31 1.33 0.49
C -0.34 -0.72 -0.12
C -0.72 -1.44 1.23
Br -0.21 -3.26 -1.67
C 0.44 0.62 0.15
H -1.80 -1.17 -1.64
H 2.61 -0.17 -1.25
H 1.47 -1.86 -0.55
H 1.27 3.07 -1.98
H 2.66 1.20 -2.35
H -2.70 -2.12 1.90
H 0.61 1.47 3.03
S -0.91 -0.25 2.60
C 0.88 2.66 -1.05
H 2.14 1.31 1.28
H 1.35 -0.09 3.40
N -2.79 -0.93 0.15
C -2.15 -1.95 0.97
H -2.14 1.63 -0.50
S 0.39 -2.72 1.89
H -1.35 1.23 -2.04
N 1.02 1.21 -1.07
C -1.75 -0.49 -0.79
H 0.74 -1.02 -1.94
H -0.17 2.94 -0.97
H 2.03 -0.44 1.18
H 0.32 -3.57 0.84
SMILES: C[C@@H]1NC[C@]2(S)SCC[C@@H](N(C)C)[C@]12CBr